Tautomeric equilibria (calculated, isolated molecules, 298.15 K, ±0.03 eV)

| tautomer A | tautomer B | ΔH (A to B) (eV) | ΔG (A to B) (eV) |
| --- | --- | --- | --- |
| COC(=O)c1nc2ccc(C)cc2[nH]1 | COC(O)=C1N=c2ccc(C)cc2=N1 | 1.208 | 1.244 |
| COC(=O)c1nc2ccc(C)cc2[nH]1 | COC(=O)c1nc2cc(C)ccc2[nH]1 | 0.009 | 0.006 |
| COC(=O)c1nc2ccc(C)cc2[nH]1 | COC(=O)C1N=c2ccc(C)cc2=N1 | 1.439 | 1.442 |